Tautomeric equilibria (computed, gas phase, 298.15 K, ±0.02 to 0.04 eV)

tautomer A	tautomer B	ΔH (A to B) (eV)	ΔG (A to B) (eV)	B at equilibrium (%)
CSC=NOC(O)=CCC#N	CSC=NOC(=O)CCC#N	-0.923	-0.923	>99
OC(=Nc1ccccc1)C(Cn1nccn1)OC#Cc1cnsc1	O=C(Nc1ccccc1)C(Cn1nccn1)OC#Cc1cnsc1	-0.593	-0.580	>99
OC(Nc1ccccc1)=C(Cn1nccn1)OC#Cc1cnsc1	O=C(Nc1ccccc1)C(Cn1nccn1)OC#Cc1cnsc1	-1.025	-1.015	>99
OB(O)C1CCNC(C=CCn2cnc(=S)[nH]2)C1	OB(O)C1CCNC(C=CCn2cnc(S)n2)C1	-0.820	-0.796	>99